Conformers, computed (isolated molecules, atoms numbered as in the SMILES, hydrogens last, ±0.004 eV)

CC[C@H]1C[C@H]2COCCC[C@@H]2[C@H]1[C@@H](O)c1cnncn1:

| conformer | shape | relative energy (eV) |
| --- | --- | --- |
| 1 | C1-C2-C3-C4 60°; C11-C12-C13-O14 69°; C12-C13-O14-H41 -63°; C12-C13-C15-C16 -132° | 0.000 |
| 2 | C1-C2-C3-C4 60°; C11-C12-C13-O14 -172°; C12-C13-O14-H41 82°; C12-C13-C15-C16 99°; hydrogen bond O14-H···N20 2.19 Å | 0.018 |
| 3 | C1-C2-C3-C4 65°; C11-C12-C13-O14 52°; C12-C13-O14-H41 138°; C12-C13-C15-C16 48°; hydrogen bond O14-H···N20 2.02 Å | 0.038 |
| 4 | C1-C2-C3-C4 -49°; C11-C12-C13-O14 -176°; C12-C13-O14-H41 83°; C12-C13-C15-C16 97°; hydrogen bond O14-H···N20 2.17 Å | 0.048 |
| 5 | C1-C2-C3-C4 63°; C11-C12-C13-O14 -67°; C12-C13-O14-H41 -169°; C12-C13-C15-C16 -90° | 0.060 |

CO[C@H]1CCCCC[C@H]1C(=O)Oc1ccccc1:

| conformer | shape | relative energy (eV) |
| --- | --- | --- |
| 1 | C1-O2-C3-C4 67°; C8-C9-C10-O11 3°; C9-C10-O12-C13 -174°; C10-O12-C13-C14 60° | 0.000 |
| 2 | C1-O2-C3-C4 161°; C8-C9-C10-O11 -122°; C9-C10-O12-C13 172°; C10-O12-C13-C14 -98° | 0.029 |
| 3 | C1-O2-C3-C4 79°; C8-C9-C10-O11 53°; C9-C10-O12-C13 -173°; C10-O12-C13-C14 -122° | 0.033 |
| 4 | C1-O2-C3-C4 82°; C8-C9-C10-O11 119°; C9-C10-O12-C13 178°; C10-O12-C13-C14 -70° | 0.052 |
| 5 | C1-O2-C3-C4 69°; C8-C9-C10-O11 19°; C9-C10-O12-C13 -177°; C10-O12-C13-C14 125° | 0.080 |

CO[C@H]1CCCCC[C@@H]1C(=O)Oc1ccccc1:

| conformer | shape | relative energy (eV) |
| --- | --- | --- |
| 1 | C1-O2-C3-C4 85°; C8-C9-C10-O11 -96°; C9-C10-O12-C13 -178°; C10-O12-C13-C14 -74° | 0.000 |
| 2 | C1-O2-C3-C4 86°; C8-C9-C10-O11 -85°; C9-C10-O12-C13 -179°; C10-O12-C13-C14 -62° | 0.014 |
| 3 | C1-O2-C3-C4 88°; C8-C9-C10-O11 -81°; C9-C10-O12-C13 -180°; C10-O12-C13-C14 -107° | 0.018 |
| 4 | C1-O2-C3-C4 87°; C8-C9-C10-O11 109°; C9-C10-O12-C13 -175°; C10-O12-C13-C14 -124° | 0.042 |
| 5 | C1-O2-C3-C4 95°; C8-C9-C10-O11 -68°; C9-C10-O12-C13 179°; C10-O12-C13-C14 -93° | 0.048 |

c1n[nH]nc1O[C@H]1CC[C@H]2CCN[C@H]3CC[C@@]23C1:

| conformer | shape | relative energy (eV) |
| --- | --- | --- |
| 1 | N4-C5-O6-C7 -4°; C5-O6-C7-C8 162° | 0.000 |
| 2 | N4-C5-O6-C7 2°; C5-O6-C7-C8 80° | 0.016 |
| 3 | N4-C5-O6-C7 -4°; C5-O6-C7-C8 163° | 0.032 |
| 4 | N4-C5-O6-C7 4°; C5-O6-C7-C8 78° | 0.049 |
| 5 | N4-C5-O6-C7 -5°; C5-O6-C7-C8 163° | 0.051 |

c1n[nH]nc1O[C@H]1CC[C@H]2CCN[C@@H]3CC[C@]23C1:

| conformer | shape | relative energy (eV) |
| --- | --- | --- |
| 1 | N4-C5-O6-C7 -2°; C5-O6-C7-C8 159°; O6 on C7 equatorial; C11 on C10 axial; C16 on C17 axial; C14 on C17 equatorial; C9 on C10 equatorial; C15 on C14 axial; C16 on C17 axial; C18 on C17 axial | 0.000 |
| 2 | N4-C5-O6-C7 2°; C5-O6-C7-C8 78°; O6 on C7 equatorial; C11 on C10 axial; C16 on C17 axial; C14 on C17 equatorial; C9 on C10 equatorial; C15 on C14 axial; C16 on C17 axial; C18 on C17 axial | 0.000 |
| 3 | N4-C5-O6-C7 178°; C5-O6-C7-C8 162°; O6 on C7 equatorial; C11 on C10 axial; C16 on C17 axial; C14 on C17 equatorial; C9 on C10 equatorial; C15 on C14 axial; C16 on C17 axial; C18 on C17 axial | 0.090 |
| 4 | N4-C5-O6-C7 5°; C5-O6-C7-C8 -65°; O6 on C7 equatorial; C11 on C10 axial; C16 on C17 axial; C14 on C17 equatorial; C9 on C10 equatorial; C15 on C14 axial; C16 on C17 axial; C18 on C17 axial | 0.115 |

Oc1cnc(O)cn1:

| conformer | shape | relative energy (eV) |
| --- | --- | --- |
| 1 | H9-O1-C2-C3 -180°; N4-C5-O6-H11 0° | 0.000 |
| 2 | H9-O1-C2-C3 179°; N4-C5-O6-H11 179° | 0.187 |

12
Oc1cnc(O)cn1 conformer 1, 0.000 eV
O -1.153 -1.891 1.495
C -0.581 -0.920 0.751
C 0.255 -1.276 -0.303
N 0.837 -0.343 -1.053
C 0.582 0.920 -0.751
O 1.157 1.891 -1.490
C -0.257 1.275 0.302
N -0.837 0.342 1.053
H -1.691 -1.445 2.157
H 0.451 -2.313 -0.535
H 1.691 1.448 -2.158
H -0.453 2.312 0.532

12
Oc1cnc(O)cn1 conformer 2, 0.187 eV
O 0.696 1.833 -1.830
C 0.337 0.940 -0.884
C -0.117 1.407 0.351
N -0.481 0.566 1.311
C -0.394 -0.728 1.041
O -0.774 -1.553 2.047
C 0.059 -1.192 -0.189
N 0.426 -0.347 -1.156
H 0.987 1.323 -2.593
H -0.180 2.466 0.552
H -0.690 -2.464 1.756
H 0.130 -2.251 -0.406